Computed electron affinities of radicals (isolated molecules, 298.15 K, from a machine-learned potential, ±2 kJ/mol):

radical: anion; electron affinity (kJ/mol)
CC(C)(C)CC([NH])(O)C(N)=O: CC(C)(C)CC([NH-])(O)C(N)=O; 179
CC(C)(C)CC(N)(O)C([NH])=O: CC(C)(C)CC(N)(O)C([NH-])=O; 326